Computed reaction energies (isolated molecules, 298.15 K, ±0.6 kcal/mol)

reaction	type	heat of reaction (kcal/mol)	ΔG (kcal/mol)
CSCN=CS(C)(=O)=O + ClCl → CSC(Cl)N=CS(C)(=O)=O + Cl	chlorination of a saturated carbon	-28.4	-27.7
CSCN=CS(C)(=O)=O + OO → CS(=O)CN=CS(C)(=O)=O + O	oxidation of the sulfur atom with hydrogen peroxide	-50.0	-48.4